**Heats of reaction, calculated (isolated molecules, 298.15 K, ±0.8 kcal/mol)**

| reaction | type | reaction enthalpy (kcal/mol) | Gibbs energy of reaction (kcal/mol) |
| --- | --- | --- | --- |
| NC(Br)C(=O)NCc1ccccc1 + N → NC(N)C(=O)NCc1ccccc1 + Br | exchange of bromine for amino | 2.4 | 3.0 |
| NC(Br)C(=O)NCc1ccccc1 + ClCl → NC(Br)C(=O)NCc1ccc(Cl)cc1 + Cl | chlorination of the aromatic ring | -29.3 | -28.6 |
| NC(Br)C(=O)NCc1ccccc1 + Cl → NC(Cl)C(=O)NCc1ccccc1 + Br | exchange of bromine for chlorine | 2.9 | 2.7 |
| NC(Br)C(=O)NCc1ccccc1 + ClCl → NC(Br)C(=O)NCc1ccccc1Cl + Cl | chlorination of the aromatic ring | -30.7 | -29.6 |
| NC(Br)C(=O)NCc1ccccc1 + O[N+](=O)[O-] → NC(Br)C(=O)NCc1ccccc1[N+](=O)[O-] + O | nitration of the aromatic ring with nitric acid | -28.7 | -26.8 |
| NC(Br)C(=O)NCc1ccccc1 + O[N+](=O)[O-] → NC(Br)C(=O)NCc1ccc([N+](=O)[O-])cc1 + O | nitration of the aromatic ring with nitric acid | -30.4 | -28.8 |
| NC(Br)C(=O)NCc1ccccc1 + ClCl → NC(Cl)(Br)C(=O)NCc1ccccc1 + Cl | chlorination of a saturated carbon | -25.6 | -24.7 |
| NC(Br)C(=O)NCc1ccccc1 + O → NC(Br)C(=O)O + NCc1ccccc1 | hydrolysis of the C(=O)-N bond | 9.5 | 7.0 |